Computed conformers (isolated molecules, atoms numbered as in the SMILES, hydrogens last, ±0.4 kJ/mol)

**C=CCOc1ccc(S(=O)(=O)N[C@H]2CCCNCC2)c(C=O)c1**

conformer	shape	ΔE (kJ/mol)
1	C1-C2-C3-O4 -125°; C2-C3-O4-C5 -180°; C3-O4-C5-C6 180°; C7-C8-S9-O10 -129°; C8-S9-N12-C13 -74°	0.0
2	C1-C2-C3-O4 134°; C2-C3-O4-C5 -75°; C3-O4-C5-C6 178°; C7-C8-S9-O10 -3°; C8-S9-N12-C13 65°; hydrogen bond N12-H···O22 2.01 Å	2.2
3	C1-C2-C3-O4 -126°; C2-C3-O4-C5 -178°; C3-O4-C5-C6 179°; C7-C8-S9-O10 127°; C8-S9-N12-C13 94°	5.6
4	C1-C2-C3-O4 0°; C2-C3-O4-C5 -179°; C3-O4-C5-C6 180°; C7-C8-S9-O10 -126°; C8-S9-N12-C13 144°	6.8
5	C1-C2-C3-O4 126°; C2-C3-O4-C5 179°; C3-O4-C5-C6 1°; C7-C8-S9-O10 124°; C8-S9-N12-C13 76°	9.1

**CSc1cc(C(F)(F)F)nc(C(N)=O)n1**

conformer	shape	ΔE (kJ/mol)
1	C1-S2-C3-C4 179°; C4-C5-C6-F7 -120°; N10-C11-C12-N13 2°; C11-C12-N13-H20 -2°	0.0
2	C1-S2-C3-C4 -180°; C4-C5-C6-F7 0°; N10-C11-C12-N13 180°; C11-C12-N13-H20 0°	9.9

**CO[C@H]1CCN(C#N)C(=O)C1**

conformer	shape	ΔE (kJ/mol)
1	C1-O2-C3-C4 169°	0.0
2	C1-O2-C3-C4 172°	6.8
3	C1-O2-C3-C4 -60°	10.3
4	C1-O2-C3-C4 74°	10.6
5	C1-O2-C3-C4 -74°	15.0